## Bond strengths of Cn1nnc(CCO)n1, computed (isolated molecules, 298.15 K, from a machine-learned potential, ±0.5 kcal/mol)

{"bond": "C-C", "radicals_formed": "[CH2]c1nnn(C)n1 + [CH2]O", "bond_dissociation_enthalpy_kcal_per_mol": 80.7}
{"bond": "C-H", "radicals_formed": "Cn1nnc([CH]CO)n1 + [H]", "bond_dissociation_enthalpy_kcal_per_mol": 93.0}
{"bond": "C-H", "radicals_formed": "Cn1nnc(C[CH]O)n1 + [H]", "bond_dissociation_enthalpy_kcal_per_mol": 96.0}
{"bond": "C-H", "radicals_formed": "[CH2]n1nnc(CCO)n1 + [H]", "bond_dissociation_enthalpy_kcal_per_mol": 96.0}
{"bond": "C-O", "radicals_formed": "[CH2]Cc1nnn(C)n1 + [OH]", "bond_dissociation_enthalpy_kcal_per_mol": 97.1}
{"bond": "C-N", "radicals_formed": "[CH3] + OCCC1=N[N]N=N1", "bond_dissociation_enthalpy_kcal_per_mol": 98.9}
{"bond": "O-H", "radicals_formed": "Cn1nnc(CC[O])n1 + [H]", "bond_dissociation_enthalpy_kcal_per_mol": 107.5}
{"bond": "C-C", "radicals_formed": "Cn1n[c]nn1 + [CH2]CO", "bond_dissociation_enthalpy_kcal_per_mol": 116.5}